Enthalpies of isomers (calculated, isolated molecules, 298.15 K)

C8H16O4S (±0.02 eV)

isomer: ΔH relative to the lowest isomer listed (eV)
CC(C)(C)CC(=O)OCS(C)(=O)=O: 0.000
C[C@H](C[S@@](C)=O)OC(=O)CCCO: 0.396
COCC[C@H](C)OC(=O)C[S@](C)=O: 0.998

C11H22O (±0.01 eV)

CC(C)[C@H]1C[C@H](C(C)(C)C)CO1: 0.000
CC(C)[C@H]1C[C@@H](C(C)(C)C)CO1: 0.009

C12H10ClNO3 (±0.03 eV)

Cc1ccc2c(OC[N+](=O)[O-])cccc2c1Cl: 3.712
C#Cc1cc(C(=O)N[C@H]2COCO2)ccc1Cl: 3.003
CC(=O)[C@H]1C(=O)NC(=O)[C@@H]1c1ccc(Cl)cc1: 0.000
O=C(O)[C@H](Nc1ccc(Cl)cc1)c1ccco1: 1.357

C9H9ClF2O (±0.02 eV)

FC(F)COCc1ccc(Cl)cc1: 0.613
O[C@H](CC(F)F)c1ccc(Cl)cc1: 0.000
O[C@H](Cc1ccc(Cl)cc1)C(F)F: 0.023

C13H16N2O4 (±0.013 eV)

COC(=O)c1cc(/C=N\C2OCCCO2)c(C)cn1: 0.236
COC(=O)c1cc(/C=N/C2OCCCO2)c(C)cn1: 0.000

C7H12O2S2 (±0.009 eV)

C[S@@](=O)/C(=C/[S@](C)=O)C1CC1: 0.000
C[S@](=O)/C=C(/C1CC1)[S@](C)=O: 0.053
C[S@](=O)/C=C(\C1CC1)[S@](C)=O: 0.001
C[S@@](=O)/C(=C\[S@](C)=O)C1CC1: 0.068

C5H6N2O4 (±0.02 eV)

N#CCNC(=O)OCC(=O)O: 0.022
N#C[C@H](CCC(=O)O)[N+](=O)[O-]: 3.052
C#CCNC(=O)OC[N+](=O)[O-]: 4.660
N#CCOC(=O)NCC(=O)O: 0.000
C#CCOC(=O)NC[N+](=O)[O-]: 4.616

C11H10ClNO3 (±0.011 eV)

C=C[C@H](O/C=C/c1ccc(Cl)cc1)[N+](=O)[O-]: 0.000
C=C[C@H](O/C=C\c1ccc(Cl)cc1)[N+](=O)[O-]: 0.014